Calculated vibrations (isolated molecules, harmonic)

C=CCCOc1c(C(C)=O)cnnc1C(=O)N(C#N)c1cscn1, C15H13N5O3S:

Frequencies (harmonic, cm-1): 27, 30, 35, 37, 47, 62, 65, 86, 94, 119, 133, 143, 147, 150, 177, 180, 207, 242, 266, 292, 314, 329, 351, 354, 387, 406, 437, 446, 486, 494, 511, 564, 571, 596, 615, 633, 653, 669, 682, 694, 738, 753, 775, 817, 830, 837, 847, 866, 889, 900, 913, 946, 957, 971, 985, 988, 1033, 1048, 1053, 1069, 1090, 1114, 1150, 1168, 1208, 1220, 1253, 1257, 1275, 1283, 1297, 1321, 1336, 1369, 1379, 1387, 1406, 1411, 1448, 1456, 1461, 1463, 1481, 1482, 1527, 1566, 1582, 1617, 1694, 1751, 1779, 2302, 3024, 3041, 3053, 3080, 3096, 3128, 3137, 3159, 3167, 3208, 3230, 3239, 3306
Zero-point energy: 167.8 kcal/mol
Entropy at 298.15 K (vibrations below 60 cm^-1 counted as 60): 669.9 J/(mol K)
Rotational constants (GHz): 0.453, 0.151, 0.134

C=CCCOc1nccnc1C(=O)CP(C)C, C12H17N2O2P:

Frequencies (harmonic, cm-1): 18, 26, 39, 48, 62, 79, 100, 128, 145, 147, 172, 191, 214, 240, 260, 269, 277, 300, 317, 362, 421, 441, 475, 533, 574, 577, 619, 652, 659, 690, 725, 752, 763, 799, 805, 835, 846, 867, 895, 925, 943, 944, 957, 972, 981, 1008, 1023, 1029, 1045, 1096, 1107, 1164, 1184, 1197, 1205, 1251, 1257, 1301, 1305, 1313, 1320, 1331, 1335, 1355, 1395, 1451, 1457, 1463, 1465, 1468, 1479, 1486, 1487, 1496, 1521, 1587, 1612, 1697, 1739, 3026, 3031, 3042, 3054, 3074, 3093, 3113, 3115, 3120, 3123, 3128, 3141, 3143, 3149, 3186, 3207, 3238
Zero-point energy: 172.5 kcal/mol
Entropy at 298.15 K (vibrations below 60 cm^-1 counted as 60): 586.9 J/(mol K)
Rotational constants (GHz): 0.521, 0.280, 0.209

C=CCCc1cnc(CC2CCNCC2)n1[C@@H](O)c1cnccn1, C18H25N5O:

Frequencies (harmonic, cm-1): 19, 30, 39, 46, 49, 64, 78, 79, 100, 139, 156, 170, 182, 190, 205, 226, 255, 288, 297, 323, 359, 363, 392, 408, 419, 434, 468, 485, 496, 502, 530, 543, 560, 617, 626, 658, 689, 712, 721, 771, 784, 793, 796, 811, 819, 828, 842, 866, 880, 894, 896, 932, 934, 938, 961, 990, 994, 996, 1002, 1023, 1030, 1032, 1039, 1049, 1060, 1076, 1102, 1124, 1128, 1139, 1150, 1175, 1176, 1188, 1191, 1200, 1222, 1230, 1246, 1260, 1283, 1289, 1291, 1307, 1315, 1318, 1328, 1331, 1341, 1355, 1358, 1365, 1386, 1389, 1394, 1405, 1414, 1420, 1439, 1458, 1459, 1473, 1474, 1485, 1487, 1493, 1494, 1501, 1502, 1505, 1510, 1549, 1585, 1617, 1627, 1693, 3015, 3019, 3021, 3024, 3026, 3034, 3040, 3051, 3054, 3063, 3072, 3078, 3084, 3088, 3089, 3111, 3147, 3157, 3173, 3190, 3206, 3240, 3248, 3495, 3677
Zero-point energy: 263.8 kcal/mol
Entropy at 298.15 K (vibrations below 60 cm^-1 counted as 60): 651.2 J/(mol K)
Rotational constants (GHz): 0.398, 0.165, 0.138

C=CCN(C)[C@@](C)(c1cc(O)sn1)N(C)O, C10H17N3O2S:

Frequencies (harmonic, cm-1): 38, 52, 63, 81, 112, 140, 164, 168, 204, 219, 236, 252, 259, 281, 285, 301, 316, 337, 361, 362, 386, 414, 457, 477, 486, 534, 564, 568, 576, 599, 671, 731, 740, 802, 811, 836, 860, 918, 936, 942, 950, 978, 1007, 1025, 1079, 1090, 1109, 1134, 1140, 1156, 1166, 1173, 1197, 1218, 1233, 1271, 1318, 1338, 1357, 1402, 1407, 1431, 1440, 1440, 1448, 1452, 1474, 1484, 1488, 1494, 1510, 1512, 1517, 1529, 1581, 1694, 2958, 2988, 3018, 3059, 3067, 3097, 3120, 3135, 3147, 3154, 3158, 3159, 3168, 3241, 3243, 3722, 3828
Zero-point energy: 170.2 kcal/mol
Entropy at 298.15 K (vibrations below 60 cm^-1 counted as 60): 550.6 J/(mol K)
Rotational constants (GHz): 0.614, 0.413, 0.322

C=CCN(C)[C@@]1(/C=N/O)CCNc2ncc3c(c2C1)SCSC3, C16H22N4OS2:

Frequencies (harmonic, cm-1): 31, 42, 48, 64, 68, 84, 94, 102, 133, 136, 163, 172, 186, 200, 242, 244, 262, 283, 301, 320, 333, 337, 348, 378, 403, 409, 414, 428, 441, 457, 484, 496, 515, 535, 546, 565, 625, 646, 662, 670, 680, 707, 727, 762, 771, 780, 816, 843, 852, 857, 896, 928, 934, 943, 948, 951, 954, 974, 982, 990, 1019, 1038, 1050, 1107, 1120, 1124, 1126, 1140, 1156, 1170, 1175, 1200, 1216, 1234, 1238, 1262, 1265, 1280, 1284, 1300, 1307, 1311, 1313, 1314, 1326, 1357, 1378, 1384, 1397, 1433, 1452, 1456, 1457, 1464, 1467, 1473, 1479, 1490, 1503, 1511, 1516, 1521, 1539, 1612, 1629, 1691, 1694, 2958, 2963, 3043, 3051, 3058, 3073, 3076, 3090, 3094, 3099, 3112, 3117, 3119, 3123, 3141, 3141, 3147, 3157, 3159, 3236, 3599, 3837
Zero-point energy: 232.3 kcal/mol
Entropy at 298.15 K (vibrations below 60 cm^-1 counted as 60): 651.0 J/(mol K)
Rotational constants (GHz): 0.402, 0.154, 0.129

C=CCN(C)[C@@]1(CCO)CNC[C@@H]1C(=O)O, C11H20N2O3:

Frequencies (harmonic, cm-1): 46, 50, 70, 86, 99, 137, 155, 165, 188, 193, 229, 248, 260, 275, 318, 340, 397, 425, 432, 458, 486, 508, 548, 562, 594, 605, 646, 653, 668, 715, 788, 829, 879, 894, 914, 932, 940, 966, 973, 981, 1004, 1017, 1026, 1028, 1079, 1086, 1099, 1119, 1134, 1137, 1156, 1165, 1192, 1202, 1220, 1241, 1257, 1268, 1282, 1298, 1323, 1329, 1341, 1353, 1385, 1386, 1396, 1406, 1417, 1445, 1450, 1460, 1474, 1480, 1498, 1504, 1511, 1524, 1526, 1539, 1698, 1801, 2956, 2976, 2994, 2996, 3005, 3042, 3083, 3092, 3096, 3105, 3107, 3117, 3117, 3149, 3158, 3164, 3243, 3537, 3653, 3762
Zero-point energy: 197.7 kcal/mol
Entropy at 298.15 K (vibrations below 60 cm^-1 counted as 60): 533.5 J/(mol K)
Rotational constants (GHz): 0.705, 0.415, 0.396